Calculated conformers (isolated molecules, atoms numbered as in the SMILES, hydrogens last, ±0.4 kJ/mol)

CC(C)N1C[C@H]2NC[C@@](NN)(C(=O)O)[C@@]2(Cl)C1

conformer: shape | relative energy (kJ/mol)
1: C1-C2-N4-C5 176°; C8-C9-N10-N11 177°; C9-N10-N11-H32 -92°; C8-C9-C12-O13 -96°; C9-C12-O14-H34 21°; hydrogen bond O14-H···N4 1.63 Å | 0.00
2: C1-C2-N4-C5 -176°; C8-C9-N10-N11 -53°; C9-N10-N11-H32 151°; C8-C9-C12-O13 1°; C9-C12-O14-H34 178° | 6.60
3: C1-C2-N4-C5 -169°; C8-C9-N10-N11 177°; C9-N10-N11-H32 -91°; C8-C9-C12-O13 -95°; C9-C12-O14-H34 10°; hydrogen bond O14-H···N4 1.69 Å | 7.28
4: C1-C2-N4-C5 169°; C8-C9-N10-N11 -54°; C9-N10-N11-H32 152°; C8-C9-C12-O13 3°; C9-C12-O14-H34 178° | 11.99
5: C1-C2-N4-C5 -176°; C8-C9-N10-N11 -50°; C9-N10-N11-H32 155°; C8-C9-C12-O13 84°; C9-C12-O14-H34 -6° | 13.80

CC(C)N1CC[C@H](B(O)O)[C@@H]1NC1CCCC1

1: C1-C2-N4-C5 -70°; C6-C7-B8-O9 50°; C7-B8-O9-H30 -1°; C7-B8-O10-H31 9°; C7-C11-N12-C13 -65°; hydrogen bond O10-H···N12 1.88 Å | 0.00
2: C1-C2-N4-C5 62°; C6-C7-B8-O9 -71°; C7-B8-O9-H30 -2°; C7-B8-O10-H31 4°; C7-C11-N12-C13 147°; hydrogen bond O9-H···N4 1.94 Å | 0.57
3: C1-C2-N4-C5 68°; C6-C7-B8-O9 16°; C7-B8-O9-H30 176°; C7-B8-O10-H31 13°; C7-C11-N12-C13 -95°; hydrogen bond O10-H···N12 1.98 Å | 5.74
4: C1-C2-N4-C5 56°; C6-C7-B8-O9 -131°; C7-B8-O9-H30 3°; C7-B8-O10-H31 -1°; C7-C11-N12-C13 69°; hydrogen bond O9-H···N12 1.86 Å | 8.48
5: C1-C2-N4-C5 -171°; C6-C7-B8-O9 -83°; C7-B8-O9-H30 177°; C7-B8-O10-H31 -177°; C7-C11-N12-C13 53° | 32.12

CC(C)N1CC[C@H](SC/C=N/O)[C@H]1C=O

1: C1-C2-N4-C5 69°; C6-C7-S8-C9 157°; C7-S8-C9-C10 67°; S8-C9-C10-N11 -93°; C10-N11-O12-H31 -154°; hydrogen bond O12-H···O15 2.10 Å | 0.00
2: C1-C2-N4-C5 178°; C6-C7-S8-C9 -79°; C7-S8-C9-C10 61°; S8-C9-C10-N11 -116°; C10-N11-O12-H31 177° | 7.05
3: C1-C2-N4-C5 -59°; C6-C7-S8-C9 -179°; C7-S8-C9-C10 -67°; S8-C9-C10-N11 0°; C10-N11-O12-H31 179° | 7.59
4: C1-C2-N4-C5 177°; C6-C7-S8-C9 156°; C7-S8-C9-C10 70°; S8-C9-C10-N11 -93°; C10-N11-O12-H31 -156°; hydrogen bond O12-H···O15 2.13 Å | 8.26
5: C1-C2-N4-C5 -168°; C6-C7-S8-C9 63°; C7-S8-C9-C10 63°; S8-C9-C10-N11 -112°; C10-N11-O12-H31 -180° | 10.86

CC(C)N1CC[C@H](SC/C=N/O)[C@@H]1C=O

1: C1-C2-N4-C5 54°; C6-C7-S8-C9 172°; C7-S8-C9-C10 171°; S8-C9-C10-N11 113°; C10-N11-O12-H31 180° | 0.00
2: C1-C2-N4-C5 175°; C6-C7-S8-C9 60°; C7-S8-C9-C10 62°; S8-C9-C10-N11 -112°; C10-N11-O12-H31 178° | 0.05
3: C1-C2-N4-C5 55°; C6-C7-S8-C9 160°; C7-S8-C9-C10 65°; S8-C9-C10-N11 -106°; C10-N11-O12-H31 -28°; hydrogen bond O12-H···O15 2.12 Å | 0.14
4: C1-C2-N4-C5 164°; C6-C7-S8-C9 61°; C7-S8-C9-C10 62°; S8-C9-C10-N11 -112°; C10-N11-O12-H31 178° | 3.54
5: C1-C2-N4-C5 65°; C6-C7-S8-C9 152°; C7-S8-C9-C10 69°; S8-C9-C10-N11 -6°; C10-N11-O12-H31 177°; hydrogen bond O12-H···O15 2.08 Å | 4.34